Computed geometry and vibrations (isolated molecules, Å, at the energy minimum)

**CC(=O)N[C@@H]1CCC(=O)[C@H]([N+](=O)[O-])C1, C8H12N2O4**

26
CC(=O)N[C@@H]1CCC(=O)[C@H]([N+](=O)[O-])C1 C8H12N2O4
C 3.15 -2.49 -0.64
C 1.75 -2.14 -0.22
O 0.93 -2.98 0.09
N 1.45 -0.81 -0.20
C 0.12 -0.35 0.15
C -0.86 -0.51 -1.00
C -2.26 -0.04 -0.60
C -2.20 1.38 -0.10
O -2.86 2.29 -0.54
C -1.18 1.58 1.02
N -1.18 3.03 1.41
O -1.96 3.36 2.27
O -0.41 3.77 0.81
C 0.20 1.10 0.60
H 3.10 -3.04 -1.58
H 3.58 -3.15 0.10
H 3.79 -1.62 -0.77
H 2.13 -0.15 -0.52
H -0.22 -0.98 0.98
H -0.89 -1.56 -1.30
H -0.50 0.07 -1.86
H -2.64 -0.67 0.20
H -2.96 -0.08 -1.43
H -1.54 1.05 1.91
H 0.89 1.21 1.43
H 0.55 1.73 -0.22

Harmonic vibrations (cm^-1): 37, 44, 49, 72, 78, 92, 146, 171, 224, 254, 290, 312, 356, 377, 413, 464, 507, 511, 546, 626, 645, 678, 714, 764, 790, 872, 895, 928, 951, 993, 1011, 1017, 1060, 1076, 1096, 1137, 1149, 1169, 1180, 1245, 1259, 1281, 1289, 1331, 1344, 1353, 1364, 1386, 1404, 1406, 1420, 1478, 1480, 1495, 1498, 1513, 1545, 1624, 1746, 1798, 3033, 3040, 3049, 3057, 3059, 3094, 3112, 3117, 3131, 3142, 3152, 3648
Zero-point energy: 5.677 eV
Entropy at 298.15 K (vibrations below 60 cm^-1 counted as 60): 500.3 J/(mol K)
Rotational constants (GHz): 1.475, 0.350, 0.309

**CC(=O)N[C@@H]1CCC(=O)[C@@H](c2ccccc2)C1, C14H17NO2**

34
CC(=O)N[C@@H]1CCC(=O)[C@@H](c2ccccc2)C1 C14H17NO2
C 4.61 0.17 -0.74
C 3.11 0.25 -0.67
O 2.42 0.45 -1.67
N 2.55 0.08 0.55
C 1.11 0.07 0.73
C 0.76 0.34 2.18
C -0.76 0.36 2.36
C -1.39 -0.91 1.83
O -2.15 -1.58 2.50
C -1.01 -1.29 0.41
C -1.77 -0.41 -0.57
C -1.15 0.25 -1.63
C -1.90 1.03 -2.51
C -3.27 1.15 -2.35
C -3.90 0.49 -1.30
C -3.15 -0.28 -0.42
C 0.51 -1.26 0.26
H 4.88 -0.74 -1.27
H 5.08 0.16 0.24
H 4.98 1.01 -1.32
H 3.15 -0.14 1.33
H 0.72 0.88 0.11
H 1.19 -0.45 2.81
H 1.19 1.29 2.50
H -1.05 0.48 3.40
H -1.17 1.20 1.79
H -1.36 -2.32 0.27
H -0.08 0.18 -1.79
H -1.40 1.53 -3.33
H -3.85 1.76 -3.04
H -4.97 0.57 -1.17
H -3.65 -0.80 0.39
H 0.80 -1.45 -0.77
H 0.94 -2.05 0.88

Harmonic vibrations (cm^-1): 41, 47, 58, 67, 78, 90, 102, 153, 209, 236, 261, 296, 338, 358, 381, 404, 416, 447, 459, 492, 522, 537, 620, 625, 643, 674, 717, 728, 756, 776, 804, 856, 874, 912, 943, 953, 974, 999, 1002, 1011, 1016, 1018, 1044, 1054, 1061, 1090, 1110, 1137, 1147, 1152, 1175, 1209, 1211, 1218, 1260, 1274, 1279, 1281, 1320, 1328, 1338, 1360, 1364, 1375, 1396, 1406, 1420, 1475, 1479, 1483, 1495, 1496, 1512, 1537, 1546, 1630, 1651, 1735, 1768, 3016, 3029, 3039, 3057, 3064, 3076, 3090, 3103, 3125, 3138, 3154, 3173, 3181, 3188, 3196, 3207, 3648
Zero-point energy: 7.823 eV
Entropy at 298.15 K (vibrations below 60 cm^-1 counted as 60): 532.5 J/(mol K)
Rotational constants (GHz): 0.677, 0.346, 0.251

**CC(=O)NC1CCC(=O)CC1, C8H13NO2**

24
CC(=O)NC1CCC(=O)CC1 C8H13NO2
C -2.25 2.90 0.91
C -1.45 1.64 1.13
O -1.18 1.23 2.25
N -1.05 0.99 0.01
C -0.22 -0.19 0.08
C 1.24 0.16 0.35
C 2.10 -1.10 0.45
C 1.94 -1.95 -0.79
O 2.87 -2.33 -1.46
C 0.50 -2.26 -1.16
C -0.35 -0.99 -1.21
H -3.13 2.88 1.55
H -1.65 3.75 1.21
H -2.56 3.03 -0.12
H -1.25 1.40 -0.89
H -0.59 -0.79 0.92
H 1.61 0.79 -0.46
H 1.30 0.73 1.28
H 1.77 -1.69 1.31
H 3.16 -0.87 0.58
H 0.10 -2.93 -0.39
H 0.49 -2.80 -2.11
H -1.39 -1.25 -1.39
H -0.02 -0.37 -2.05

Harmonic vibrations (cm^-1): 47, 54, 60, 85, 125, 185, 250, 291, 349, 378, 414, 426, 450, 508, 522, 621, 652, 708, 769, 777, 866, 925, 939, 974, 996, 1013, 1034, 1060, 1079, 1136, 1140, 1155, 1202, 1236, 1264, 1277, 1284, 1324, 1345, 1356, 1365, 1391, 1404, 1417, 1472, 1479, 1483, 1495, 1495, 1510, 1546, 1744, 1777, 3016, 3026, 3033, 3037, 3053, 3057, 3086, 3109, 3124, 3126, 3138, 3154, 3648
Zero-point energy: 5.608 eV
Entropy at 298.15 K (vibrations below 60 cm^-1 counted as 60): 444.0 J/(mol K)
Rotational constants (GHz): 2.980, 0.538, 0.495

**CC(=O)O[C@@H]1C[C@H](C#N)CCC1=O, C9H11NO3**

24
CC(=O)O[C@@H]1C[C@H](C#N)CCC1=O C9H11NO3
C 2.34 -2.44 2.12
C 1.54 -2.05 0.92
O 1.15 -2.79 0.06
O 1.30 -0.72 0.91
C 0.41 -0.29 -0.10
C 0.51 1.23 -0.20
C -0.48 1.75 -1.25
C -0.38 3.20 -1.36
N -0.31 4.36 -1.43
C -1.92 1.34 -0.90
C -2.03 -0.18 -0.76
C -1.02 -0.68 0.24
O -1.31 -1.29 1.24
H 3.25 -1.85 2.17
H 1.76 -2.23 3.02
H 2.58 -3.50 2.07
H 0.67 -0.75 -1.05
H 1.53 1.51 -0.46
H 0.28 1.67 0.77
H -0.22 1.33 -2.22
H -2.60 1.70 -1.66
H -2.20 1.81 0.04
H -1.83 -0.65 -1.73
H -3.03 -0.48 -0.44

Harmonic vibrations (cm^-1): 53, 61, 77, 87, 112, 138, 167, 197, 284, 292, 315, 355, 391, 438, 481, 526, 556, 582, 610, 678, 717, 761, 845, 872, 929, 936, 987, 1000, 1028, 1072, 1077, 1102, 1124, 1127, 1156, 1183, 1244, 1266, 1280, 1300, 1318, 1341, 1356, 1367, 1396, 1405, 1419, 1480, 1480, 1487, 1498, 1512, 1797, 1816, 2295, 3036, 3040, 3050, 3055, 3062, 3068, 3112, 3120, 3132, 3145, 3184
Zero-point energy: 5.231 eV
Entropy at 298.15 K (vibrations below 60 cm^-1 counted as 60): 471.1 J/(mol K)
Rotational constants (GHz): 1.659, 0.459, 0.394

**CC(=O)O[C@@H]1C[C@@H](C(C)C)CCC1=O, C11H18O3**

32
CC(=O)O[C@@H]1C[C@@H](C(C)C)CCC1=O C11H18O3
C 2.44 2.54 -2.00
C 1.06 2.41 -1.43
O 0.48 3.25 -0.78
O 0.52 1.21 -1.74
C -0.82 0.98 -1.26
C -0.81 0.55 0.20
C -0.04 -0.76 0.40
C 0.08 -1.19 1.87
C 0.97 -0.23 2.66
C -1.27 -1.35 2.57
C -0.65 -1.86 -0.48
C -0.65 -1.46 -1.96
C -1.37 -0.15 -2.12
O -2.36 0.00 -2.80
H 3.06 1.72 -1.65
H 2.39 2.48 -3.08
H 2.86 3.49 -1.69
H -1.41 1.88 -1.41
H -0.39 1.36 0.80
H -1.85 0.42 0.51
H 0.98 -0.60 0.04
H 0.57 -2.16 1.86
H 0.50 0.75 2.76
H 1.93 -0.09 2.17
H 1.15 -0.61 3.66
H -1.93 -2.04 2.05
H -1.78 -0.39 2.66
H -1.12 -1.73 3.58
H -0.10 -2.79 -0.35
H -1.68 -2.05 -0.16
H 0.38 -1.34 -2.30
H -1.14 -2.21 -2.58

Harmonic vibrations (cm^-1): 44, 46, 48, 62, 84, 121, 157, 173, 216, 234, 245, 252, 264, 330, 355, 378, 422, 455, 463, 517, 542, 598, 624, 662, 728, 778, 806, 856, 883, 925, 930, 949, 969, 974, 997, 1021, 1033, 1063, 1066, 1072, 1105, 1133, 1154, 1169, 1211, 1217, 1262, 1276, 1283, 1286, 1317, 1347, 1355, 1369, 1374, 1376, 1401, 1408, 1410, 1416, 1427, 1478, 1480, 1486, 1488, 1494, 1503, 1506, 1516, 1518, 1784, 1804, 3004, 3013, 3030, 3032, 3036, 3042, 3050, 3066, 3083, 3103, 3107, 3110, 3114, 3117, 3124, 3127, 3140, 3182
Zero-point energy: 7.574 eV
Entropy at 298.15 K (vibrations below 60 cm^-1 counted as 60): 516.1 J/(mol K)
Rotational constants (GHz): 0.809, 0.539, 0.387

**CC(=O)O[C@@H]1C[C@@H](C(N)=O)CCC1=O, C9H13NO4**

27
CC(=O)O[C@@H]1C[C@@H](C(N)=O)CCC1=O C9H13NO4
C -3.16 -1.81 -0.63
C -1.69 -2.03 -0.45
O -1.17 -2.98 0.07
O -0.99 -0.99 -0.97
C 0.45 -1.11 -0.89
C 0.95 -0.66 0.48
C 0.63 0.82 0.73
C 1.22 1.22 2.07
N 0.34 1.63 3.01
O 2.42 1.19 2.27
C 1.22 1.69 -0.37
C 0.71 1.27 -1.75
C 0.99 -0.19 -1.97
O 1.65 -0.62 -2.89
H -3.70 -2.66 -0.23
H -3.46 -0.90 -0.11
H -3.39 -1.68 -1.69
H 0.74 -2.14 -1.10
H 2.04 -0.78 0.51
H 0.53 -1.30 1.25
H -0.46 0.95 0.76
H 0.69 1.87 3.93
H -0.65 1.60 2.86
H 0.97 2.74 -0.19
H 2.30 1.61 -0.33
H -0.37 1.42 -1.81
H 1.18 1.84 -2.55

Harmonic vibrations (cm^-1): 20, 43, 48, 61, 79, 116, 152, 162, 179, 200, 240, 266, 333, 370, 382, 452, 494, 508, 583, 592, 615, 634, 659, 731, 763, 777, 814, 880, 928, 932, 959, 994, 1020, 1033, 1060, 1072, 1086, 1112, 1122, 1149, 1196, 1257, 1260, 1278, 1285, 1305, 1341, 1358, 1376, 1378, 1387, 1412, 1434, 1477, 1480, 1488, 1488, 1508, 1628, 1766, 1787, 1806, 3036, 3047, 3051, 3054, 3066, 3100, 3109, 3128, 3129, 3141, 3183, 3608, 3752
Zero-point energy: 5.996 eV
Entropy at 298.15 K (vibrations below 60 cm^-1 counted as 60): 509.4 J/(mol K)
Rotational constants (GHz): 0.868, 0.508, 0.383